Conformers of C[S@](=O)CC(=O)O/N=C/[SiH3], calculated (isolated molecules, atoms numbered as in the SMILES, hydrogens last, from a machine-learned potential, ±0.4 kJ/mol)

conformer: shape | ΔE (kJ/mol)
1: C1-S2-C4-C5 61°; S2-C4-C5-O6 -92°; C4-C5-O7-N8 5°; C5-O7-N8-C9 -165° | 0.0
2: C1-S2-C4-C5 64°; S2-C4-C5-O6 -84°; C4-C5-O7-N8 -178°; C5-O7-N8-C9 165° | 0.5
3: C1-S2-C4-C5 -72°; S2-C4-C5-O6 100°; C4-C5-O7-N8 -2°; C5-O7-N8-C9 177° | 0.5